Isomers, calculated (gas phase, 298.15 K):

C12H16N2 (±0.6 kcal/mol)

isomer	enthalpy above the lowest of these (kcal/mol)
C=C(C)/C(Cc1ccc(N)cc1)=N/C	22.9
CC(C)[C@H](C#N)Cc1ccc(N)cc1	0.0
C/N=C(\Cc1ccc(N)cc1)C1CC1	32.6
C=CCC/C(=N\C)c1ccc(N)cc1	26.4
C/N=C(\Cc1ccncc1)C1CCC1	38.2
CN(C)CCCc1ccc(C#N)cc1	17.3

C6H10BNO3S (±0.2 kcal/mol)

isomer	enthalpy above the lowest of these (kcal/mol)
C=C[C@H](S/C=C/B(O)O)C(N)=O	0.6
C=C[C@H](S/C=C\B(O)O)C(N)=O	0.0